## Cube of single atoms of C and S, C17S, calculated

Start (Å):
C (0.01, -0.02, -0.05); C (1.26, -0.07, -0.13); C (2.53, 0.07, -0.06); C (2.87, 1.13, -0.01); C (2.78, 2.53, -0.03); C (1.81, 2.78, -0.05); C (0.55, 2.94, 0.05); C (-0.04, 2.03, 0.10); C (-0.03, -0.03, 2.05); C (2.04, 0.06, 2.86); C (2.90, 0.41, 2.82); C (2.88, 1.76, 2.81); C (2.52, 2.83, 2.77); C (1.14, 2.84, 2.84); C (0.06, 2.67, 2.78); C (-0.01, 1.37, 2.82); S (2.71, 0.04, 1.25); C (0.05, 2.85, 1.45)

Relaxed: C17S
Energy released: 51.9 eV, ±2%